Tautomeric equilibria, calculated (isolated molecules, 298.15 K, from a machine-learned potential, ±0.4 kcal/mol)

tautomer A	tautomer B	ΔH (A to B) (kcal/mol)	ΔG (A to B) (kcal/mol)	B at equilibrium (%)
COC(C)CC=C(N)O	COC(C)CCC(N)=O	-20.3	-21.8	>99
COC(C)CCC(=N)O	COC(C)CCC(N)=O	-12.7	-14.6	>99